## Computed enthalpies of isomers (gas phase, 298.15 K)

### C6H7ClF2O2 (±0.2 kcal/mol)

{"isomer": "O=C1OC[C@@H](CCl)[C@@H]1C(F)F", "relative_enthalpy_kcal_per_mol": 0.0}
{"isomer": "O=C1OC[C@@H](CCl)[C@H]1C(F)F", "relative_enthalpy_kcal_per_mol": 2.2}

### C10H8ClNO3S (±0.7 kcal/mol)

{"isomer": "CS(=O)(=O)c1cc(-c2ccc(Cl)cc2)on1", "relative_enthalpy_kcal_per_mol": 0.0}
{"isomer": "CS(=O)(=O)c1cc(-c2ccc(Cl)cc2)no1", "relative_enthalpy_kcal_per_mol": 2.5}

### C6H3ClF3N (±0.5 kcal/mol)

{"isomer": "FC(F)(F)c1cccc(Cl)n1", "relative_enthalpy_kcal_per_mol": 0.0}
{"isomer": "FC(F)(F)c1cncc(Cl)c1", "relative_enthalpy_kcal_per_mol": 2.7}
{"isomer": "FC(F)(F)c1cnccc1Cl", "relative_enthalpy_kcal_per_mol": 4.0}
{"isomer": "FC(F)(F)c1ccncc1Cl", "relative_enthalpy_kcal_per_mol": 4.8}
{"isomer": "FC(F)(F)c1ncccc1Cl", "relative_enthalpy_kcal_per_mol": 5.3}

### C4H6O4 (±0.18 kcal/mol)

{"isomer": "O=C(O)[C@@H]1O[C@H]1CO", "relative_enthalpy_kcal_per_mol": 0.0}
{"isomer": "O=C(O)[C@@H]1O[C@@H]1CO", "relative_enthalpy_kcal_per_mol": 2.0}

### C11H13N6OP (±0.3 kcal/mol)

{"isomer": "CC(=O)c1nc(/N=C\\c2nnc[nH]2)cc(P(C)C)n1", "relative_enthalpy_kcal_per_mol": 0.0}
{"isomer": "CC(=O)c1nc(/N=C/c2nnc[nH]2)cc(P(C)C)n1", "relative_enthalpy_kcal_per_mol": 2.5}

### C10H17F2NO (±0.2 kcal/mol)

{"isomer": "O[C@@]12CCC[C@H](C(F)F)[C@H]1CNCC2", "relative_enthalpy_kcal_per_mol": 0.0}
{"isomer": "O[C@@]12CCC[C@@H](C(F)F)[C@@H]1CNCC2", "relative_enthalpy_kcal_per_mol": 0.8}
{"isomer": "O[C@@]12CCC[C@@H](C(F)F)[C@H]1CNCC2", "relative_enthalpy_kcal_per_mol": 5.0}
{"isomer": "O[C@@]12CCC[C@H](C(F)F)[C@@H]1CNCC2", "relative_enthalpy_kcal_per_mol": 7.3}